# Proton affinity by substituent, calculated (isolated molecules, 298.15 K, ±0.6 kcal/mol)

| substituent | molecule | product | proton affinity (kcal/mol) |
| --- | --- | --- | --- |
| nitro | CC(=O)OC1CN([N+](=O)[O-])CCO1 | CC(=O)OC1C[NH+]([N+](=O)[O-])CCO1 | 195.0 |
| cyano | CC(=O)OC1CN(C#N)CCO1 | CC(=O)OC1C[NH+](C#N)CCO1 | 197.1 |
| trifluoromethyl | CC(=O)OC1CN(C(F)(F)F)CCO1 | CC(=O)OC1C[NH+](C(F)(F)F)CCO1 | 202.4 |
| chloro | CC(=O)OC1CN(Cl)CCO1 | CC(=O)OC1C[NH+](Cl)CCO1 | 210.4 |
| ethynyl | C#CN1CCOC(OC(C)=O)C1 | C#C[NH+]1CCOC(OC(C)=O)C1 | 211.3 |
| fluoro | CC(=O)OC1CN(F)CCO1 | CC(=O)OC1C[NH+](F)CCO1 | 212.1 |
| bromo | CC(=O)OC1CN(Br)CCO1 | CC(=O)OC1C[NH+](Br)CCO1 | 217.3 |
| acetoxy | CC(=O)OC1CN(OC(C)=O)CCO1 | CC(=O)OC1C[NH+](OC(C)=O)CCO1 | 217.3 |
| mercapto | CC(=O)OC1CN(S)CCO1 | CC(=O)OC1C[NH+](S)CCO1 | 217.3 |
| hydroxy | CC(=O)OC1CN(O)CCO1 | CC(=O)OC1C[NH+](O)CCO1 | 219.6 |
| methoxy | CON1CCOC(OC(C)=O)C1 | CO[NH+]1CCOC(OC(C)=O)C1 | 220.1 |
| acetamido | CC(=O)NN1CCOC(OC(C)=O)C1 | CC(=O)N[NH+]1CCOC(OC(C)=O)C1 | 221.5 |
| amino | CC(=O)OC1CN(N)CCO1 | CC(=O)OC1C[NH+](N)CCO1 | 223.1 |
| vinyl | C=CN1CCOC(OC(C)=O)C1 | C=C[NH+]1CCOC(OC(C)=O)C1 | 223.3 |
| methyl | CC(=O)OC1CN(C)CCO1 | CC(=O)OC1C[NH+](C)CCO1 | 223.7 |
| hydroxymethyl | CC(=O)OC1CN(CO)CCO1 | CC(=O)OC1C[NH+](CO)CCO1 | 227.0 |
| H | CC(=O)OC1CNCCO1 | CC(=O)OC1C[NH2+]CCO1 | 227.0 |
| cyclopropyl | CC(=O)OC1CN(C2CC2)CCO1 | CC(=O)OC1C[NH+](C2CC2)CCO1 | 228.2 |
| phenyl | CC(=O)OC1CN(c2ccccc2)CCO1 | CC(=O)OC1C[NH+](c2ccccc2)CCO1 | 228.9 |
| dimethylamino | CC(=O)OC1CN(N(C)C)CCO1 | CC(=O)OC1C[NH+](N(C)C)CCO1 | 230.0 |
| aminomethyl | CC(=O)OC1CN(CN)CCO1 | CC(=O)OC1C[NH+](CN)CCO1 | 230.8 |
| benzyl | CC(=O)OC1CN(Cc2ccccc2)CCO1 | CC(=O)OC1C[NH+](Cc2ccccc2)CCO1 | 230.8 |
| ethyl | CCN1CCOC(OC(C)=O)C1 | CC[NH+]1CCOC(OC(C)=O)C1 | 230.8 |
| isopropyl | CC(=O)OC1CN(C(C)C)CCO1 | CC(=O)OC1C[NH+](C(C)C)CCO1 | 234.0 |